# Electron affinities of radicals, calculated (gas phase, 298.15 K, ±2 kJ/mol)

radical: anion; electron affinity (kJ/mol)
- [CH2]C(=O)c1cncc(C=C)c1: C=Cc1cncc(C([CH2-])=O)c1; 225.3